Calculated conformers (gas phase, atoms numbered as in the SMILES, hydrogens last, from a machine-learned potential, ±0.004 eV)

CC(=O)Nc1cccc(CCN)c1

conformer: shape | relative energy (eV)
1: C1-C2-N4-C5 -177°; C2-N4-C5-C6 -2°; C8-C9-C10-C11 80°; C9-C10-C11-N12 63°; C10-C11-N12-H25 177° | 0.000
2: C1-C2-N4-C5 177°; C2-N4-C5-C6 178°; C8-C9-C10-C11 -101°; C9-C10-C11-N12 64°; C10-C11-N12-H25 180° | 0.004
3: C1-C2-N4-C5 -180°; C2-N4-C5-C6 -175°; C8-C9-C10-C11 82°; C9-C10-C11-N12 62°; C10-C11-N12-H25 59° | 0.008
4: C1-C2-N4-C5 180°; C2-N4-C5-C6 178°; C8-C9-C10-C11 -93°; C9-C10-C11-N12 179°; C10-C11-N12-H25 -58° | 0.036
5: C1-C2-N4-C5 -177°; C2-N4-C5-C6 175°; C8-C9-C10-C11 -94°; C9-C10-C11-N12 179°; C10-C11-N12-H25 66° | 0.038

CO/C=C(/CC(=O)O)C1CC1

1: C1-O2-C3-C4 172°; C3-C4-C5-C6 -94°; C4-C5-C6-O7 -106°; C5-C6-O8-H18 -178°; C3-C4-C9-C10 -134° | 0.000
2: C1-O2-C3-C4 -173°; C3-C4-C5-C6 115°; C4-C5-C6-O7 -8°; C5-C6-O8-H18 179°; C3-C4-C9-C10 46° | 0.012
3: C1-O2-C3-C4 -169°; C3-C4-C5-C6 -117°; C4-C5-C6-O7 10°; C5-C6-O8-H18 -179°; C3-C4-C9-C10 -112° | 0.013
4: C1-O2-C3-C4 172°; C3-C4-C5-C6 -108°; C4-C5-C6-O7 -89°; C5-C6-O8-H18 -177°; C3-C4-C9-C10 -40° | 0.036

CO/C=C(\CC(=O)O)C1CC1

1: C1-O2-C3-C4 180°; C3-C4-C5-C6 -112°; C4-C5-C6-O7 1°; C5-C6-O8-H18 -180°; C3-C4-C9-C10 -33° | 0.000
2: C1-O2-C3-C4 171°; C3-C4-C5-C6 -114°; C4-C5-C6-O7 3°; C5-C6-O8-H18 -180°; C3-C4-C9-C10 -103° | 0.001
3: C1-O2-C3-C4 -162°; C3-C4-C5-C6 93°; C4-C5-C6-O7 -10°; C5-C6-O8-H18 178°; C3-C4-C9-C10 -30° | 0.004
4: C1-O2-C3-C4 -168°; C3-C4-C5-C6 -82°; C4-C5-C6-O7 -114°; C5-C6-O8-H18 -3°; C3-C4-C9-C10 -30° | 0.033
5: C1-O2-C3-C4 -173°; C3-C4-C5-C6 -65°; C4-C5-C6-O7 145°; C5-C6-O8-H18 -178°; C3-C4-C9-C10 102° | 0.064

C=CCNS(=O)(=O)CO

1: C1-C2-C3-N4 -120°; C2-C3-N4-S5 -163°; C3-N4-S5-O6 47°; N4-S5-C8-O9 -63°; S5-C8-O9-H18 -58° | 0.000
2: C1-C2-C3-N4 -121°; C2-C3-N4-S5 -153°; C3-N4-S5-O6 41°; N4-S5-C8-O9 65°; S5-C8-O9-H18 58° | 0.027
3: C1-C2-C3-N4 -9°; C2-C3-N4-S5 151°; C3-N4-S5-O6 -173°; N4-S5-C8-O9 -66°; S5-C8-O9-H18 -58° | 0.045
4: C1-C2-C3-N4 7°; C2-C3-N4-S5 -173°; C3-N4-S5-O6 -16°; N4-S5-C8-O9 -69°; S5-C8-O9-H18 -58° | 0.062
5: C1-C2-C3-N4 -118°; C2-C3-N4-S5 175°; C3-N4-S5-O6 180°; N4-S5-C8-O9 62°; S5-C8-O9-H18 58° | 0.072

COc1nc(N(C)C)c(C)o1

1: C1-O2-C3-N4 0°; N4-C5-N6-C7 -62° | 0.000
2: C1-O2-C3-N4 -178°; N4-C5-N6-C7 -62° | 0.143

C=C[C@H](C#N)S/C=C/S

1: C1-C2-C3-C4 10°; C2-C3-S6-C7 70°; C3-S6-C7-C8 -114°; C7-C8-S9-H16 0° | 0.000
2: C1-C2-C3-C4 8°; C2-C3-S6-C7 69°; C3-S6-C7-C8 -124°; C7-C8-S9-H16 -163° | 0.023
3: C1-C2-C3-C4 7°; C2-C3-S6-C7 -176°; C3-S6-C7-C8 121°; C7-C8-S9-H16 -1° | 0.043
4: C1-C2-C3-C4 -130°; C2-C3-S6-C7 171°; C3-S6-C7-C8 121°; C7-C8-S9-H16 0° | 0.065
5: C1-C2-C3-C4 -131°; C2-C3-S6-C7 -65°; C3-S6-C7-C8 -127°; C7-C8-S9-H16 -159° | 0.089